## Tautomeric equilibria (calculated, isolated molecules, 298.15 K, machine-learned potential, ±0.4 kcal/mol)

tautomer A: tautomer B, ΔH (A to B) (kcal/mol), ΔG (A to B) (kcal/mol), B at equilibrium (%)
- COCC(=O)C[N+](=O)[O-]: COCC(O)=C=[N+]([O-])O, 45.7, 45.4, <1
- COCC(=O)C[N+](=O)[O-]: COC=C(O)C=[N+]([O-])O, 12.5, 12.4, <1
- COCC(=O)C[N+](=O)[O-]: COCC(=O)C=[N+]([O-])O, 3.3, 4.1, <1
- COCC(=O)C[N+](=O)[O-]: COC=C(O)C[N+](=O)[O-], 5.6, 5.3, <1
- COOCC(=O)CC=O: COOCC(O)=CC=O, -2.3, -1.3, 90
- COOCC(=O)CC=O: COOC=C(O)C=CO, 9.6, 10.6, <1
- COOCC(=O)CC=O: COOC=C(O)CC=O, 9.2, 9.2, <1
- COOCC(=O)CC=O: COOCC(=O)C=CO, -3.2, -2.3, 98
- CP(C)CC(=O)CO: CP(C)CC(O)C=O, 5.5, 5.1, <1
- CP(C)CC(=O)CO: CP(C)C=C(O)CO, 9.9, 9.4, <1
- CP(C)CC(=O)CO: CP(C)CC(O)=CO, 9.8, 9.3, <1
- CSCC(=O)CC(=O)O: CSCC(=O)C=C(O)O, 5.4, 6.5, <1
- CSCC(=O)CC(=O)O: CSC=C(O)C=C(O)O, 21.1, 22.0, <1
- CSCC(=O)CC(=O)O: CSCC(O)=CC(=O)O, -1.1, 0.0, 50
- CSCC(=O)CC(=O)O: CSC=C(O)CC(=O)O, 7.9, 8.5, <1
- CSCC(=O)CC(N)=O: CSCC(=O)C=C(N)O, 3.8, 4.4, <1
- CSCC(=O)CC(N)=O: CSC=C(O)CC(N)=O, 8.2, 8.2, <1
- CSCC(=O)CC(N)=O: CSCC(O)=CC(N)=O, -0.2, 0.2, 41
- CSCC(=O)CC(N)=O: CSCC(=O)CC(=N)O, 13.0, 13.2, <1
- CSCC(=O)CC1CC1: CSCC(O)=CC1CC1, 7.8, 8.0, <1
- CSCC(=O)CC1CC1: CSC=C(O)CC1CC1, 6.4, 6.5, <1
- CSCC(=O)CF: CSC=C(O)CF, 5.9, 6.1, <1
- CSCC(=O)CF: CSCC(O)=CF, 9.9, 10.2, <1
- CSCC(=O)CN: CSCC(O)=CN, 5.3, 5.9, <1
- CSCC(=O)CN: CSCC(O)C=N, 7.6, 8.3, <1
- CSCC(=O)CN: CSC=C(O)CN, 9.2, 9.9, <1
- CSCC(=O)CS: CSCC(O)C=S, 14.5, 15.3, <1
- CSCC(=O)CS: CSC=C(O)CS, 9.9, 10.0, <1
- CSCC(=O)CS: CSCC(O)=CS, 6.8, 7.3, <1
- CSCC(C)=O: C=C(O)CSC, 10.3, 11.2, <1
- CSCC(C)=O: CSC=C(C)O, 5.9, 6.4, <1
- N#CCC(=O)CBr: N#CCC(O)=CBr, 6.0, 6.4, <1
- N#CCC(=O)CBr: N#CC=C(O)CBr, 3.1, 3.4, <1
- N#CCC(=O)CCO: N#CC=C(O)CCO, 3.4, 4.1, <1
- N#CCC(=O)CCO: N#CCC(O)=CCO, 8.3, 8.2, <1